**Computed conformers of C[Si](C)(C)CO[N+](=O)[O-] (isolated molecules, atoms numbered as in the SMILES, hydrogens last, machine-learned potential, ±0.1 kcal/mol)**

{"conformer": "1", "shape": "C1-Si2-C5-O6 -61°; Si2-C5-O6-N7 179°; C5-O6-N7-O8 -180°", "energy_above_the_lowest_kcal_per_mol": 0.00}
{"conformer": "2", "shape": "C1-Si2-C5-O6 -179°; Si2-C5-O6-N7 88°; C5-O6-N7-O8 -174°", "energy_above_the_lowest_kcal_per_mol": 2.05}